Computed heats of reaction (gas phase, 298.15 K, machine-learned potential, ±0.5 kcal/mol)

| reaction | type | ΔH (kcal/mol) | Gibbs energy of reaction (kcal/mol) |
| --- | --- | --- | --- |
| O=C(O)CNCl + C ⇌ CCNCl + O=CO | exchange of groups with methane | 7.6 | 5.8 |
| O=C(O)CNCl + CO ⇌ COC(=O)CNCl + O | esterification with methanol | -5.3 | -4.1 |
| O=C(O)CNF + C ⇌ CCNF + O=CO | exchange of groups with methane | 7.5 | 5.7 |
| O=C(O)CNF + ClCl ⇌ O=C(O)C(Cl)NF + Cl | chlorination of a saturated carbon | -25.2 | -24.6 |
| O=C(O)CNOC(F)(F)F + C ⇌ CCNOC(F)(F)F + O=CO | exchange of groups with methane | 7.3 | 5.4 |
| O=C(O)CNOC(F)(F)F ⇌ CNOC(F)(F)F + O=C=O | loss of carbon dioxide | -7.1 | -18.0 |